# Computed tautomeric equilibria (isolated molecules, 298.15 K, ±0.02 eV)

| tautomer A | tautomer B | ΔH (A to B) (eV) | ΔG (A to B) (eV) | B at equilibrium (%) |
| --- | --- | --- | --- | --- |
| CSN1CCC(OC(C)=O)CC1=O | C=C(O)OC1CCN(SC)C(=O)C1 | 1.186 | 1.203 | <1 |
| CSN1CCC(OC(C)=O)CC1=O | CSN1CCC(OC(C)=O)C=C1O | 0.751 | 0.757 | <1 |
| CSN1CCC(OC(C)=O)CC1=O | C=C(O)OC1C=C(O)N(SC)CC1 | 1.946 | 1.982 | <1 |
| FC(F)(F)c1ccc2nc(Br)[nH]c2c1 | FC(F)(F)c1ccc2[nH]c(Br)nc2c1 | -0.006 | -0.006 | 56 |
| CC(=O)c1ccc2ccc(N(C)C)cc2n1 | C=C(O)c1ccc2ccc(N(C)C)cc2n1 | 0.329 | 0.352 | <1 |
| NNc1ccnnc1 | N=NC1=CNNC=C1 | 1.194 | 1.180 | <1 |
| NNc1ccnnc1 | NN=c1cc[nH]nc1 | 0.039 | 0.030 | 24 |
| CC(=O)COc1ccccc1 | CC(O)=COc1ccccc1 | 0.321 | 0.328 | <1 |
| CC(=O)COc1ccccc1 | C=C(O)COc1ccccc1 | 0.493 | 0.518 | <1 |
| CC#CCC(=S)OCP(C)C | CC#CC=C(S)OCP(C)C | 0.399 | 0.376 | <1 |
| COC(=O)CC=CC(=O)CCl | COC(=O)C=CCC(=O)CCl | 0.008 | 0.009 | 41 |
| COC(=O)CC=CC(=O)CCl | COC(=O)C=CCC(O)=CCl | 0.255 | 0.272 | <1 |
| COC(=O)CC=CC(=O)CCl | COC(O)=CC=CC(=O)CCl | 0.718 | 0.743 | <1 |
| COC(=O)CC=CC(=O)CCl | COC(O)=CC=CC(O)=CCl | 1.000 | 1.027 | <1 |
| OCc1ccncc1S | OCC1C=CN=CC1=S | 1.217 | 1.212 | <1 |